Geometry and vibrations of COC(=O)c1ccc2c([N+](=O)[O-])c[nH]c2c1, C10H8N2O4, calculated (isolated molecules, Å, at the energy minimum)

Vibrational wavenumbers, cm⁻¹: 46, 58, 76, 107, 132, 162, 181, 195, 246, 276, 321, 326, 383, 431, 436, 478, 501, 536, 589, 615, 635, 700, 748, 766, 786, 795, 823, 844, 857, 870, 914, 926, 994, 1025, 1063, 1106, 1130, 1162, 1186, 1218, 1239, 1257, 1296, 1329, 1357, 1383, 1421, 1448, 1478, 1480, 1496, 1508, 1548, 1558, 1582, 1626, 1676, 1774, 3067, 3150, 3182, 3206, 3221, 3237, 3285, 3678
Zero-point energy: 4.781 eV
Entropy at 298.15 K (vibrations below 60 cm^-1 counted as 60): 483.7 J/(mol K)
Rotational constants (GHz): 1.599, 0.254, 0.220

24
COC(=O)c1ccc2c([N+](=O)[O-])c[nH]c2c1
C -0.583 -1.738 4.361
O -0.063 -1.331 3.091
C -0.955 -0.717 2.300
O -2.100 -0.514 2.626
C -0.376 -0.320 0.990
C 0.963 -0.601 0.652
C 1.488 -0.227 -0.569
C 0.655 0.444 -1.475
C 0.803 0.980 -2.791
N 1.971 0.964 -3.609
O 2.974 0.432 -3.145
O 1.901 1.480 -4.719
C -0.387 1.536 -3.182
N -1.281 1.376 -2.172
C -0.682 0.714 -1.116
C -1.217 0.342 0.110
H -0.932 -0.874 4.920
H -1.409 -2.432 4.224
H 0.243 -2.219 4.871
H 1.581 -1.118 1.369
H 2.513 -0.441 -0.830
H -0.635 2.026 -4.106
H -2.233 1.692 -2.192
H -2.240 0.546 0.392